Geometry of C1C[C@@H]2CCSCC[C@H]2[C@@H]2CCSC[C@H]2C1, C14H24S2 (calculated, isolated molecules, Å, at the energy minimum):

Rotational constants (GHz): 0.666, 0.289, 0.220

40
C1C[C@@H]2CCSCC[C@H]2[C@@H]2CCSC[C@H]2C1
C -1.7739 -1.6018 -2.5990
C -0.6289 -0.2914 -0.7196
H 2.7165 0.7577 -0.8344
H 2.7335 -1.7120 -1.9298
C 0.8341 0.4606 1.2280
C -1.1319 2.1277 1.4114
H -1.9165 0.1457 1.8098
C 0.2488 1.7059 1.9033
C 1.8847 0.1139 -1.1196
C -3.1546 -0.4718 -0.6010
H 1.6946 0.3338 -2.1703
C 2.3284 -1.3473 -0.9856
C 0.6412 0.5104 -0.3146
H -0.7304 0.2630 -2.8084
C 2.2607 0.2845 1.7686
S 3.6619 -1.6131 0.1964
H 0.1974 1.5066 2.9770
H -1.5915 2.7550 2.1765
H -1.0469 2.7565 0.5225
H 3.6058 -1.2423 2.4798
S -3.4080 -0.8986 -2.3307
H 2.2198 0.5660 2.8248
H -1.7187 -1.8492 -3.6584
H 0.2704 -0.4041 1.5947
C 2.8317 -1.1318 1.7200
C -2.0584 0.9578 1.0897
H 0.9503 2.5365 1.7792
H 2.9523 0.9853 1.2973
H -4.0672 0.0363 -0.2893
H -0.6068 -1.2378 -0.1605
H 1.4939 -2.0003 -0.7242
H -3.0707 -1.3894 -0.0117
H 0.2824 -1.1380 -2.4919
H 0.4588 1.5560 -0.5883
C -1.9438 0.4280 -0.3455
H -1.6915 -2.5341 -2.0350
H 2.0496 -1.8595 1.9492
C -0.6515 -0.6510 -2.2126
H -2.0349 1.2941 -1.0125
H -3.0907 1.2922 1.2149